Enthalpies of homolysis, computed (isolated molecules, 298.15 K, from a machine-learned potential, ±0.03 eV)

CS(=O)(=O)CC=Cc1cccc(Br)c1:

bond	radicals formed	enthalpy of homolysis (eV)
C-S	C[S](=O)=O + [CH2]C=Cc1cccc(Br)c1	2.334
C-S	[CH3] + O=[S](=O)CC=Cc1cccc(Br)c1	3.136
C-Br	CS(=O)(=O)CC=Cc1c[c]ccc1 + [Br]	3.555
C-H	CS(=O)(=O)[CH]C=Cc1cccc(Br)c1 + [H]	3.608
C-H	[CH2]S(=O)(=O)CC=Cc1cccc(Br)c1 + [H]	4.538
C-C	[CH2]S(C)(=O)=O + [CH]=Cc1cccc(Br)c1	4.553
C-H	CS(=O)(=O)CC=[C]c1cccc(Br)c1 + [H]	4.572
C-H	CS(=O)(=O)C[C]=Cc1cccc(Br)c1 + [H]	4.793
C-H	CS(=O)(=O)CC=Cc1c[c]cc(Br)c1 + [H]	4.899
C-H	CS(=O)(=O)CC=Cc1[c]ccc(Br)c1 + [H]	4.902
C-H	CS(=O)(=O)CC=Cc1[c]c(Br)ccc1 + [H]	4.933
C-H	CS(=O)(=O)CC=Cc1cc[c]c(Br)c1 + [H]	4.966
C-C	[CH]=CCS(C)(=O)=O + Brc1c[c]ccc1	5.086

CS(=O)(=O)CC=Cc1cccc(C#N)c1:

bond	radicals formed	enthalpy of homolysis (eV)
C-S	C[S](=O)=O + [CH2]C=Cc1cccc(C#N)c1	2.320
C-S	[CH3] + N#Cc1cccc(C=CC[S](=O)=O)c1	3.140
C-H	CS(=O)(=O)[CH]C=Cc1cccc(C#N)c1 + [H]	3.619
C-C	[CH2]S(C)(=O)=O + [CH]=Cc1cccc(C#N)c1	4.537
C-H	[CH2]S(=O)(=O)CC=Cc1cccc(C#N)c1 + [H]	4.545
C-H	CS(=O)(=O)CC=[C]c1cccc(C#N)c1 + [H]	4.568
C-H	CS(=O)(=O)C[C]=Cc1cccc(C#N)c1 + [H]	4.733
C-H	CS(=O)(=O)CC=Cc1[c]ccc(C#N)c1 + [H]	4.891
C-H	CS(=O)(=O)CC=Cc1c[c]cc(C#N)c1 + [H]	4.925
C-H	CS(=O)(=O)CC=Cc1[c]c(C#N)ccc1 + [H]	4.979
C-H	CS(=O)(=O)CC=Cc1cc[c]c(C#N)c1 + [H]	4.989
C-C	[CH]=CCS(C)(=O)=O + N#Cc1c[c]ccc1	5.095
C-C	CS(=O)(=O)CC=Cc1c[c]ccc1 + [C]#N	5.775

CS(=O)(=O)CC=Cc1cccc(C(=O)O)c1:

bond	radicals formed	enthalpy of homolysis (eV)
C-S	C[S](=O)=O + [CH2]C=Cc1cccc(C(=O)O)c1	2.341
C-S	[CH3] + O=C(O)c1cccc(C=CC[S](=O)=O)c1	3.136
C-H	CS(=O)(=O)[CH]C=Cc1cccc(C(=O)O)c1 + [H]	3.712
C-H	[CH2]S(=O)(=O)CC=Cc1cccc(C(=O)O)c1 + [H]	4.534
C-H	CS(=O)(=O)CC=[C]c1cccc(C(=O)O)c1 + [H]	4.552
C-C	[CH2]S(C)(=O)=O + [CH]=Cc1cccc(C(=O)O)c1	4.552
C-C	CS(=O)(=O)CC=Cc1c[c]ccc1 + O=[C]O	4.633
C-O	CS(=O)(=O)CC=Cc1cccc([C]=O)c1 + [OH]	4.764
O-H	CS(=O)(=O)CC=Cc1cccc(C([O])=O)c1 + [H]	4.766
C-H	CS(=O)(=O)C[C]=Cc1cccc(C(=O)O)c1 + [H]	4.788
C-H	CS(=O)(=O)CC=Cc1[c]ccc(C(=O)O)c1 + [H]	4.879
C-H	CS(=O)(=O)CC=Cc1c[c]cc(C(=O)O)c1 + [H]	4.910
C-H	CS(=O)(=O)CC=Cc1[c]c(C(=O)O)ccc1 + [H]	4.931
C-H	CS(=O)(=O)CC=Cc1cc[c]c(C(=O)O)c1 + [H]	4.958
C-C	[CH]=CCS(C)(=O)=O + O=C(O)c1c[c]ccc1	5.102

CS(=O)(=O)CC=Cc1cccc(C(N)=O)c1:

bond	radicals formed	enthalpy of homolysis (eV)
C-S	C[S](=O)=O + [CH2]C=Cc1cccc(C(N)=O)c1	2.395
C-S	[CH3] + NC(=O)c1cccc(C=CC[S](=O)=O)c1	3.138
C-H	CS(=O)(=O)[CH]C=Cc1cccc(C(N)=O)c1 + [H]	3.667
C-N	CS(=O)(=O)CC=Cc1cccc([C]=O)c1 + [NH2]	4.320
C-C	CS(=O)(=O)CC=Cc1c[c]ccc1 + N[C]=O	4.416
C-H	CS(=O)(=O)CC=[C]c1cccc(C(N)=O)c1 + [H]	4.525
C-H	[CH2]S(=O)(=O)CC=Cc1cccc(C(N)=O)c1 + [H]	4.557
C-C	[CH2]S(C)(=O)=O + [CH]=Cc1cccc(C(N)=O)c1	4.609
C-H	CS(=O)(=O)C[C]=Cc1cccc(C(N)=O)c1 + [H]	4.731
C-H	CS(=O)(=O)CC=Cc1[c]c(C(N)=O)ccc1 + [H]	4.765
N-H	CS(=O)(=O)CC=Cc1cccc(C([NH])=O)c1 + [H]	4.849
C-H	CS(=O)(=O)CC=Cc1cc[c]c(C(N)=O)c1 + [H]	4.878
C-H	CS(=O)(=O)CC=Cc1c[c]cc(C(N)=O)c1 + [H]	4.889
C-H	CS(=O)(=O)CC=Cc1[c]ccc(C(N)=O)c1 + [H]	4.904
C-C	[CH]=CCS(C)(=O)=O + NC(=O)c1c[c]ccc1	5.155

CS(=O)(=O)CC=Cc1cccc(CN)c1:

bond	radicals formed	enthalpy of homolysis (eV)
C-S	C[S](=O)=O + [CH2]C=Cc1cccc(CN)c1	2.354
C-S	[CH3] + NCc1cccc(C=CC[S](=O)=O)c1	3.130
C-N	[CH2]c1cccc(C=CCS(C)(=O)=O)c1 + [NH2]	3.182
C-H	CS(=O)(=O)CC=Cc1cccc([CH]N)c1 + [H]	3.479
C-H	CS(=O)(=O)[CH]C=Cc1cccc(CN)c1 + [H]	3.612
C-C	CS(=O)(=O)CC=Cc1c[c]ccc1 + [CH2]N	4.146
N-H	CS(=O)(=O)CC=Cc1cccc(C[NH])c1 + [H]	4.336
C-H	CS(=O)(=O)CC=[C]c1cccc(CN)c1 + [H]	4.520
C-H	[CH2]S(=O)(=O)CC=Cc1cccc(CN)c1 + [H]	4.546
C-C	[CH2]S(C)(=O)=O + [CH]=Cc1cccc(CN)c1	4.613
C-H	CS(=O)(=O)C[C]=Cc1cccc(CN)c1 + [H]	4.794
C-H	CS(=O)(=O)CC=Cc1[c]ccc(CN)c1 + [H]	4.881
C-H	CS(=O)(=O)CC=Cc1c[c]cc(CN)c1 + [H]	4.888
C-H	CS(=O)(=O)CC=Cc1cc[c]c(CN)c1 + [H]	4.899
C-H	CS(=O)(=O)CC=Cc1[c]c(CN)ccc1 + [H]	4.904
C-C	[CH]=CCS(C)(=O)=O + NCc1c[c]ccc1	5.103

CS(=O)(=O)CC=Cc1cccc(Cl)c1:

bond	radicals formed	enthalpy of homolysis (eV)
C-S	C[S](=O)=O + [CH2]C=Cc1cccc(Cl)c1	2.329
C-S	[CH3] + O=[S](=O)CC=Cc1cccc(Cl)c1	3.135
C-H	CS(=O)(=O)[CH]C=Cc1cccc(Cl)c1 + [H]	3.608
C-Cl	CS(=O)(=O)CC=Cc1c[c]ccc1 + [Cl]	4.196
C-H	[CH2]S(=O)(=O)CC=Cc1cccc(Cl)c1 + [H]	4.532
C-H	CS(=O)(=O)CC=[C]c1cccc(Cl)c1 + [H]	4.547
C-C	[CH2]S(C)(=O)=O + [CH]=Cc1cccc(Cl)c1	4.551
C-H	CS(=O)(=O)C[C]=Cc1cccc(Cl)c1 + [H]	4.791
C-H	CS(=O)(=O)CC=Cc1c[c]cc(Cl)c1 + [H]	4.902
C-H	CS(=O)(=O)CC=Cc1[c]ccc(Cl)c1 + [H]	4.904
C-H	CS(=O)(=O)CC=Cc1[c]c(Cl)ccc1 + [H]	4.954
C-H	CS(=O)(=O)CC=Cc1cc[c]c(Cl)c1 + [H]	4.984
C-C	[CH]=CCS(C)(=O)=O + Clc1c[c]ccc1	5.086